Computed torsional profiles (gas phase, the rest relaxed at each angle, atoms numbered as in the SMILES, hydrogens last, from a machine-learned potential, ±0.1 kcal/mol)

CS[C@@H]1COCO1

{"c1_s2_c3_c4_angle_degrees": 0, "energy_kcal_per_mol": 4.4}
{"c1_s2_c3_c4_angle_degrees": 15, "energy_kcal_per_mol": 3.8}
{"c1_s2_c3_c4_angle_degrees": 30, "energy_kcal_per_mol": 4.5}
{"c1_s2_c3_c4_angle_degrees": 45, "energy_kcal_per_mol": 3.0}
{"c1_s2_c3_c4_angle_degrees": 60, "energy_kcal_per_mol": 2.0}
{"c1_s2_c3_c4_angle_degrees": 75, "energy_kcal_per_mol": 2.1}
{"c1_s2_c3_c4_angle_degrees": 90, "energy_kcal_per_mol": 3.4}
{"c1_s2_c3_c4_angle_degrees": 105, "energy_kcal_per_mol": 5.0}
{"c1_s2_c3_c4_angle_degrees": 120, "energy_kcal_per_mol": 5.4}
{"c1_s2_c3_c4_angle_degrees": 135, "energy_kcal_per_mol": 4.1}
{"c1_s2_c3_c4_angle_degrees": 150, "energy_kcal_per_mol": 2.2}
{"c1_s2_c3_c4_angle_degrees": 165, "energy_kcal_per_mol": 0.7}
{"c1_s2_c3_c4_angle_degrees": 180, "energy_kcal_per_mol": 0.0}
{"c1_s2_c3_c4_angle_degrees": 195, "energy_kcal_per_mol": 0.4}
{"c1_s2_c3_c4_angle_degrees": 210, "energy_kcal_per_mol": 1.6}
{"c1_s2_c3_c4_angle_degrees": 225, "energy_kcal_per_mol": 2.9}
{"c1_s2_c3_c4_angle_degrees": 240, "energy_kcal_per_mol": 4.0}
{"c1_s2_c3_c4_angle_degrees": 255, "energy_kcal_per_mol": 4.3}
{"c1_s2_c3_c4_angle_degrees": 270, "energy_kcal_per_mol": 4.1}
{"c1_s2_c3_c4_angle_degrees": 285, "energy_kcal_per_mol": 3.6}
{"c1_s2_c3_c4_angle_degrees": 300, "energy_kcal_per_mol": 3.6}
{"c1_s2_c3_c4_angle_degrees": 315, "energy_kcal_per_mol": 4.6}
{"c1_s2_c3_c4_angle_degrees": 330, "energy_kcal_per_mol": 5.2}
{"c1_s2_c3_c4_angle_degrees": 345, "energy_kcal_per_mol": 5.0}

CC(=O)C=O

{"c1_c2_c4_o5_angle_degrees": 0, "energy_kcal_per_mol": 0.0}
{"c1_c2_c4_o5_angle_degrees": 15, "energy_kcal_per_mol": 0.2}
{"c1_c2_c4_o5_angle_degrees": 30, "energy_kcal_per_mol": 0.9}
{"c1_c2_c4_o5_angle_degrees": 45, "energy_kcal_per_mol": 1.9}
{"c1_c2_c4_o5_angle_degrees": 60, "energy_kcal_per_mol": 3.1}
{"c1_c2_c4_o5_angle_degrees": 75, "energy_kcal_per_mol": 4.4}
{"c1_c2_c4_o5_angle_degrees": 90, "energy_kcal_per_mol": 5.4}
{"c1_c2_c4_o5_angle_degrees": 105, "energy_kcal_per_mol": 5.9}
{"c1_c2_c4_o5_angle_degrees": 120, "energy_kcal_per_mol": 6.0}
{"c1_c2_c4_o5_angle_degrees": 135, "energy_kcal_per_mol": 5.8}
{"c1_c2_c4_o5_angle_degrees": 150, "energy_kcal_per_mol": 5.5}
{"c1_c2_c4_o5_angle_degrees": 165, "energy_kcal_per_mol": 5.3}
{"c1_c2_c4_o5_angle_degrees": 180, "energy_kcal_per_mol": 5.2}
{"c1_c2_c4_o5_angle_degrees": 195, "energy_kcal_per_mol": 5.3}
{"c1_c2_c4_o5_angle_degrees": 210, "energy_kcal_per_mol": 5.5}
{"c1_c2_c4_o5_angle_degrees": 225, "energy_kcal_per_mol": 5.8}
{"c1_c2_c4_o5_angle_degrees": 240, "energy_kcal_per_mol": 6.0}
{"c1_c2_c4_o5_angle_degrees": 255, "energy_kcal_per_mol": 5.9}
{"c1_c2_c4_o5_angle_degrees": 270, "energy_kcal_per_mol": 5.4}
{"c1_c2_c4_o5_angle_degrees": 285, "energy_kcal_per_mol": 4.4}
{"c1_c2_c4_o5_angle_degrees": 300, "energy_kcal_per_mol": 3.1}
{"c1_c2_c4_o5_angle_degrees": 315, "energy_kcal_per_mol": 1.9}
{"c1_c2_c4_o5_angle_degrees": 330, "energy_kcal_per_mol": 0.9}
{"c1_c2_c4_o5_angle_degrees": 345, "energy_kcal_per_mol": 0.2}

Fc1ccc(-c2ncccn2)cc1

{"c4_c5_c6_n7_angle_degrees": 0, "energy_kcal_per_mol": 0.0}
{"c4_c5_c6_n7_angle_degrees": 15, "energy_kcal_per_mol": 0.2}
{"c4_c5_c6_n7_angle_degrees": 30, "energy_kcal_per_mol": 1.0}
{"c4_c5_c6_n7_angle_degrees": 45, "energy_kcal_per_mol": 2.5}
{"c4_c5_c6_n7_angle_degrees": 60, "energy_kcal_per_mol": 4.4}
{"c4_c5_c6_n7_angle_degrees": 75, "energy_kcal_per_mol": 6.2}
{"c4_c5_c6_n7_angle_degrees": 90, "energy_kcal_per_mol": 7.0}
{"c4_c5_c6_n7_angle_degrees": 105, "energy_kcal_per_mol": 6.2}
{"c4_c5_c6_n7_angle_degrees": 120, "energy_kcal_per_mol": 4.4}
{"c4_c5_c6_n7_angle_degrees": 135, "energy_kcal_per_mol": 2.5}
{"c4_c5_c6_n7_angle_degrees": 150, "energy_kcal_per_mol": 1.0}
{"c4_c5_c6_n7_angle_degrees": 165, "energy_kcal_per_mol": 0.2}
{"c4_c5_c6_n7_angle_degrees": 180, "energy_kcal_per_mol": 0.0}
{"c4_c5_c6_n7_angle_degrees": 195, "energy_kcal_per_mol": 0.2}
{"c4_c5_c6_n7_angle_degrees": 210, "energy_kcal_per_mol": 1.0}
{"c4_c5_c6_n7_angle_degrees": 225, "energy_kcal_per_mol": 2.5}
{"c4_c5_c6_n7_angle_degrees": 240, "energy_kcal_per_mol": 4.4}
{"c4_c5_c6_n7_angle_degrees": 255, "energy_kcal_per_mol": 6.2}
{"c4_c5_c6_n7_angle_degrees": 270, "energy_kcal_per_mol": 7.0}
{"c4_c5_c6_n7_angle_degrees": 285, "energy_kcal_per_mol": 6.2}
{"c4_c5_c6_n7_angle_degrees": 300, "energy_kcal_per_mol": 4.4}
{"c4_c5_c6_n7_angle_degrees": 315, "energy_kcal_per_mol": 2.5}
{"c4_c5_c6_n7_angle_degrees": 330, "energy_kcal_per_mol": 1.0}
{"c4_c5_c6_n7_angle_degrees": 345, "energy_kcal_per_mol": 0.2}

C=CCC#[N+][O-]

{"c1_c2_c3_c4_angle_degrees": 0, "energy_kcal_per_mol": 0.0}
{"c1_c2_c3_c4_angle_degrees": 15, "energy_kcal_per_mol": 0.3}
{"c1_c2_c3_c4_angle_degrees": 30, "energy_kcal_per_mol": 1.2}
{"c1_c2_c3_c4_angle_degrees": 45, "energy_kcal_per_mol": 2.2}
{"c1_c2_c3_c4_angle_degrees": 60, "energy_kcal_per_mol": 2.8}
{"c1_c2_c3_c4_angle_degrees": 75, "energy_kcal_per_mol": 2.6}
{"c1_c2_c3_c4_angle_degrees": 90, "energy_kcal_per_mol": 1.8}
{"c1_c2_c3_c4_angle_degrees": 105, "energy_kcal_per_mol": 1.1}
{"c1_c2_c3_c4_angle_degrees": 120, "energy_kcal_per_mol": 0.8}
{"c1_c2_c3_c4_angle_degrees": 135, "energy_kcal_per_mol": 0.9}
{"c1_c2_c3_c4_angle_degrees": 150, "energy_kcal_per_mol": 1.5}
{"c1_c2_c3_c4_angle_degrees": 165, "energy_kcal_per_mol": 2.3}
{"c1_c2_c3_c4_angle_degrees": 180, "energy_kcal_per_mol": 2.6}
{"c1_c2_c3_c4_angle_degrees": 195, "energy_kcal_per_mol": 2.3}
{"c1_c2_c3_c4_angle_degrees": 210, "energy_kcal_per_mol": 1.5}
{"c1_c2_c3_c4_angle_degrees": 225, "energy_kcal_per_mol": 0.9}
{"c1_c2_c3_c4_angle_degrees": 240, "energy_kcal_per_mol": 0.8}
{"c1_c2_c3_c4_angle_degrees": 255, "energy_kcal_per_mol": 1.1}
{"c1_c2_c3_c4_angle_degrees": 270, "energy_kcal_per_mol": 1.8}
{"c1_c2_c3_c4_angle_degrees": 285, "energy_kcal_per_mol": 2.6}
{"c1_c2_c3_c4_angle_degrees": 300, "energy_kcal_per_mol": 2.8}
{"c1_c2_c3_c4_angle_degrees": 315, "energy_kcal_per_mol": 2.2}
{"c1_c2_c3_c4_angle_degrees": 330, "energy_kcal_per_mol": 1.2}
{"c1_c2_c3_c4_angle_degrees": 345, "energy_kcal_per_mol": 0.3}